# Electron affinities of radicals (computed, isolated molecules, 298.15 K, machine-learned potential, ±0.4 kcal/mol)

radical: anion | electron affinity (kcal/mol)
- [NH]CCNCC(F)(F)F: [NH-]CCNCC(F)(F)F | 28.5
- NCC[N]CC(F)(F)F: NCC[N-]CC(F)(F)F | 35.3
- [NH]CCNCCN: [NH-]CCNCCN | 28.6
- NCC[N]CCN: NCC[N-]CCN | 26.5
- [NH]CCNCCO: [NH-]CCNCCO | 27.3
- NCC[N]CCO: NCC[N-]CCO | 31.2
- NCCNCC[O]: NCCNCC[O-] | 54.0
- [NH]CCNCCc1ccccc1: [NH-]CCNCCc1ccccc1 | 24.2
- NCC[N]CCc1ccccc1: NCC[N-]CCc1ccccc1 | 27.1
- NCC[N]CO: NCC[N-]CO | 33.9
- NCCNC[O]: NCCNC[O-] | 49.0
- [NH]CCNCS: [NH-]CCNCS | 25.7
- NCCNC[S]: NCCNC[S-] | 51.7
- [NH]CCNCc1ccccc1: [NH-]CCNCc1ccccc1 | 25.1
- NCC[N]Cc1ccccc1: NCC[N-]Cc1ccccc1 | 31.2
- [NH]CNCC(N)=O: [NH-]CNCC(N)=O | 31.4
- NC[N]CC(N)=O: NC[N-]CC(N)=O | 36.1
- NCN[CH]C(N)=O: NCN[CH-]C(N)=O | 29.1
- [NH]C(=O)CNCN: [NH-]C(=O)CNCN | 72.9
- [NH]CNCC=O: [NH-]CNCC=O | 32.0
- NC[N]CC=O: NC[N-]CC=O | 35.5
- NCN[CH]C=O: NCN[CH-]C=O | 29.3
- [NH]CNCCc1ccccc1: [NH-]CNCCc1ccccc1 | 25.4
- NC[N]CCc1ccccc1: NC[N-]CCc1ccccc1 | 27.0